Conformers, calculated (isolated molecules, atoms numbered as in the SMILES, hydrogens last, ±0.4 kJ/mol)

**NC1(N)C[C@H](Br)C[C@@H]([C@H](Cl)Oc2cccnc2)SCO1**

conformer	shape	ΔE (kJ/mol)
1	H21-N1-C2-N3 -61°; N1-C2-N3-H23 57°; C7-C8-C9-Cl10 -170°; C8-C9-O11-C12 -160°; C9-O11-C12-C13 -7°	0.00
2	H21-N1-C2-N3 179°; N1-C2-N3-H23 -167°; C7-C8-C9-Cl10 64°; C8-C9-O11-C12 -162°; C9-O11-C12-C13 -7°	1.89
3	H21-N1-C2-N3 175°; N1-C2-N3-H23 59°; C7-C8-C9-Cl10 -171°; C8-C9-O11-C12 -162°; C9-O11-C12-C13 176°	5.59
4	H21-N1-C2-N3 55°; N1-C2-N3-H23 54°; C7-C8-C9-Cl10 61°; C8-C9-O11-C12 -161°; C9-O11-C12-C13 -9°	8.77
5	H21-N1-C2-N3 -66°; N1-C2-N3-H23 -38°; C7-C8-C9-Cl10 68°; C8-C9-O11-C12 -161°; C9-O11-C12-C13 174°	9.09

**NC1(N)C[C@H](Br)C[C@@H]([C@@H](Cl)Oc2cccnc2)SCO1**

conformer	shape	ΔE (kJ/mol)
1	H21-N1-C2-N3 62°; N1-C2-N3-H23 -170°; C7-C8-C9-Cl10 -63°; C8-C9-O11-C12 161°; C9-O11-C12-C13 10°	0.00
2	H21-N1-C2-N3 175°; N1-C2-N3-H23 -58°; C7-C8-C9-Cl10 -68°; C8-C9-O11-C12 161°; C9-O11-C12-C13 8°	2.68
3	H21-N1-C2-N3 52°; N1-C2-N3-H23 -174°; C7-C8-C9-Cl10 -67°; C8-C9-O11-C12 162°; C9-O11-C12-C13 9°	11.51
4	H21-N1-C2-N3 172°; N1-C2-N3-H23 -54°; C7-C8-C9-Cl10 -66°; C8-C9-O11-C12 155°; C9-O11-C12-C13 20°	14.47
5	H21-N1-C2-N3 76°; N1-C2-N3-H23 -81°; C7-C8-C9-Cl10 -68°; C8-C9-O11-C12 156°; C9-O11-C12-C13 -70°	16.51